Calculated bond lengths and angles (isolated molecules, atoms numbered as in the SMILES, hydrogens last)

C[C@]1(OCN)C[C@H](F)NC[C@@H]1C=O:

| bond | length (Å) |
| --- | --- |
| C1-C2 | 1.525 |
| C2-O3 | 1.432 |
| O3-C4 | 1.429 |
| C4-N5 | 1.425 |
| C2-C6 | 1.535 |
| C6-C7 | 1.516 |
| C7-F8 | 1.423 |
| C7-N9 | 1.409 |
| N9-C10 | 1.459 |
| C10-C11 | 1.518 |
| C11-C12 | 1.507 |
| C12=O13 | 1.209 |
| C11-C2 | 1.539 |
| C1-H14 | 1.090 |
| C1-H15 | 1.087 |
| C1-H16 | 1.089 |
| C4-H17 | 1.091 |
| C4-H18 | 1.090 |
| N5-H19 | 1.010 |
| N5-H20 | 1.010 |
| C6-H21 | 1.089 |
| C6-H22 | 1.091 |
| C7-H23 | 1.088 |
| N9-H24 | 1.009 |
| C10-H25 | 1.087 |
| C10-H26 | 1.093 |
| C11-H27 | 1.096 |
| C12-H28 | 1.101 |

| angle | value (degrees) |
| --- | --- |
| C1-C2-O3 | 111.1 |
| C1-C2-C6 | 112.2 |
| C1-C2-C11 | 111.4 |
| O3-C2-C6 | 109.8 |
| O3-C2-C11 | 103.6 |
| C6-C2-C11 | 108.4 |
| C2-O3-C4 | 116.8 |
| O3-C4-N5 | 110.6 |
| C2-C6-C7 | 114.2 |
| C6-C7-F8 | 107.9 |
| C6-C7-N9 | 112.0 |
| F8-C7-N9 | 111.7 |
| C7-N9-C10 | 114.8 |
| N9-C10-C11 | 108.9 |

CC(=O)C1CCN(C(C)=O)CC1:

| bond | length (Å) |
| --- | --- |
| C1-C2 | 1.509 |
| C2=O3 | 1.211 |
| C2-C4 | 1.518 |
| C4-C5 | 1.523 |
| C5-C6 | 1.524 |
| C6-N7 | 1.452 |
| N7-C8 | 1.367 |
| C8-C9 | 1.512 |
| C8=O10 | 1.221 |
| N7-C11 | 1.451 |
| C11-C12 | 1.524 |
| C12-C4 | 1.534 |
| C1-H13 | 1.085 |
| C1-H14 | 1.089 |
| C1-H15 | 1.091 |
| C4-H16 | 1.099 |
| C5-H17 | 1.090 |
| C5-H18 | 1.092 |
| C6-H19 | 1.085 |
| C6-H20 | 1.095 |
| C9-H21 | 1.084 |
| C9-H22 | 1.090 |
| C9-H23 | 1.089 |
| C11-H24 | 1.094 |
| C11-H25 | 1.085 |
| C12-H26 | 1.091 |
| C12-H27 | 1.093 |

| angle | value (degrees) |
| --- | --- |
| C1-C2-O3 | 121.3 |
| C1-C2-C4 | 117.1 |
| O3-C2-C4 | 121.6 |
| C2-C4-C5 | 111.8 |
| C2-C4-C12 | 111.6 |
| C5-C4-C12 | 110.9 |
| C4-C5-C6 | 110.6 |
| C5-C6-N7 | 110.7 |
| C6-N7-C8 | 124.7 |
| C6-N7-C11 | 113.8 |
| C8-N7-C11 | 118.8 |
| N7-C8-C9 | 117.3 |
| N7-C8-O10 | 121.9 |
| C9-C8-O10 | 120.9 |